**Conformers (computed, gas phase, atoms numbered as in the SMILES, hydrogens last, ±0.4 kJ/mol)**

COCC[C@@H](C#N)[S@](C)=O

conformer  shape                                                                   ΔE (kJ/mol)
1          C1-O2-C3-C4 -179°; O2-C3-C4-C5 56°; C3-C4-C5-C6 61°; C4-C5-S8-C9 172°   0.00
2          C1-O2-C3-C4 176°; O2-C3-C4-C5 -60°; C3-C4-C5-C6 157°; C4-C5-S8-C9 171°  4.05
3          C1-O2-C3-C4 -179°; O2-C3-C4-C5 59°; C3-C4-C5-C6 66°; C4-C5-S8-C9 -77°   6.19
4          C1-O2-C3-C4 -79°; O2-C3-C4-C5 -64°; C3-C4-C5-C6 -53°; C4-C5-S8-C9 162°  6.67
5          C1-O2-C3-C4 -77°; O2-C3-C4-C5 -52°; C3-C4-C5-C6 80°; C4-C5-S8-C9 171°   7.32

COCC[C@@H](C#N)c1ccc(C#N)cc1

conformer  shape                                                                   ΔE (kJ/mol)
1          C1-O2-C3-C4 178°; O2-C3-C4-C5 -55°; C3-C4-C5-C6 179°; C4-C5-C8-C9 -80°  0.00
2          C1-O2-C3-C4 -177°; O2-C3-C4-C5 59°; C3-C4-C5-C6 60°; C4-C5-C8-C9 81°    0.25
3          C1-O2-C3-C4 -73°; O2-C3-C4-C5 -51°; C3-C4-C5-C6 174°; C4-C5-C8-C9 92°   5.70
4          C1-O2-C3-C4 -179°; O2-C3-C4-C5 59°; C3-C4-C5-C6 61°; C4-C5-C8-C9 170°   8.28
5          C1-O2-C3-C4 177°; O2-C3-C4-C5 -67°; C3-C4-C5-C6 -56°; C4-C5-C8-C9 68°   9.48

COCC[C@@H](C#N)c1ccccc1

conformer  shape                                                                   ΔE (kJ/mol)
1          C1-O2-C3-C4 177°; O2-C3-C4-C5 -57°; C3-C4-C5-C6 179°; C4-C5-C8-C9 -79°  0.00
2          C1-O2-C3-C4 -175°; O2-C3-C4-C5 59°; C3-C4-C5-C6 59°; C4-C5-C8-C9 84°    0.47
3          C1-O2-C3-C4 -72°; O2-C3-C4-C5 -53°; C3-C4-C5-C6 174°; C4-C5-C8-C9 -84°  5.79
4          C1-O2-C3-C4 178°; O2-C3-C4-C5 177°; C3-C4-C5-C6 60°; C4-C5-C8-C9 85°    8.36
5          C1-O2-C3-C4 -174°; O2-C3-C4-C5 59°; C3-C4-C5-C6 -78°; C4-C5-C8-C9 79°   9.53